**Bond dissociation enthalpy by substituent, computed (gas phase, 298.15 K, machine-learned potential, ±0.02 eV)**

substituent: molecule; product; bond dissociation enthalpy (eV)
- vinyl: C=CCNC(=O)c1cccc(Cl)c1; C=CCNC(=O)c1[c]ccc(Cl)c1 + [H]; 4.843
- carboxy: O=C(O)CNC(=O)c1cccc(Cl)c1; O=C(O)CNC(=O)c1[c]ccc(Cl)c1 + [H]; 4.854
- methoxycarbonyl: COC(=O)CNC(=O)c1cccc(Cl)c1; COC(=O)CNC(=O)c1[c]ccc(Cl)c1 + [H]; 4.855
- nitro: O=C(NC[N+](=O)[O-])c1cccc(Cl)c1; O=C(NC[N+](=O)[O-])c1[c]ccc(Cl)c1 + [H]; 4.857
- dimethylamino: CN(C)CNC(=O)c1cccc(Cl)c1; CN(C)CNC(=O)c1[c]ccc(Cl)c1 + [H]; 4.863